## Isomers, calculated (gas phase, 298.15 K)

### C6H7NO5 (±0.5 kcal/mol)

isomer: ΔH relative to the lowest isomer listed (kcal/mol)
O=C(O)[C@@H]1CC[C@@H]([N+](=O)[O-])C1=O: 74.6
COC(=O)COC(=O)[C@@H](O)C#N: 33.1
CC(=O)OCC(=O)O/N=C/C=O: 63.9
CC(=O)NC(=O)C(=O)OC(C)=O: 0.0
O=C(CCC(=O)[N+](=O)[O-])[C@@H]1CO1: 120.3

### C5H8BrNO2 (±0.19 kcal/mol)

O=[N+]([O-])[C@@H]1CCC[C@H]1Br: 0.0
O=[N+]([O-])[C@@H]1CCC[C@@H]1Br: 1.4

### C16H13NO (±0.8 kcal/mol)

CC(=O)Nc1ccc2cc3ccccc3cc2c1: 0.0
O[C@@H](c1ccccc1)c1cccc2ccncc12: 23.5
Cc1ccc(-c2ncccc2-c2ccco2)cc1: 35.0
N#CCc1cccc(/C=C\Oc2ccccc2)c1: 46.4
N#Cc1ccc([C@@H]2CCC=C2c2ccco2)cc1: 46.8
CC(=O)c1ccc2c(-c3ccccc3)c[nH]c2c1: 12.7

### C16H21N3O3 (±0.3 kcal/mol)

O=C(N[C@@H]1OO[C@@H]2CCCC[C@@H]12)c1cc2c(nn1)CCCC2: 0.4
O=C(N[C@@H]1OO[C@H]2CCCC[C@H]21)c1cc2c(nn1)CCCC2: 1.2
O=C(N[C@@H]1OO[C@H]2CCCC[C@@H]21)c1cc2c(nn1)CCCC2: 0.1
O=C(N[C@@H]1OO[C@@H]2CCCC[C@H]12)c1cc2c(nn1)CCCC2: 0.0

### C10H8N2OS (±0.6 kcal/mol)

C=Cc1cccc(Oc2ncsn2)c1: 32.0
O=C(Nc1ccccc1)c1nccs1: 0.0

### C7H12ClN5O4S2 (±0.3 kcal/mol)

NN[C@@](O)(O[C@H]1C[C@@H](S(N)(=O)=O)S1)c1cnc(Cl)[nH]1: 0.0
NN[C@@](O)(O[C@@H]1C[C@H](S(N)(=O)=O)S1)c1cnc(Cl)[nH]1: 1.0
NN[C@@](O)(O[C@H]1C[C@H](S(N)(=O)=O)S1)c1cnc(Cl)[nH]1: 0.2
NN[C@@](O)(O[C@@H]1C[C@@H](S(N)(=O)=O)S1)c1cnc(Cl)[nH]1: 2.2

### C5H5ClN2O (±0.19 kcal/mol)

N#CCC(=O)/N=C/CCl: 0.0
N#CCC(=O)/N=C\CCl: 0.8

### C8H8N2OS (±0.5 kcal/mol)

N#C[C@@](O)(S)Cc1ccncc1: 23.2
NC(=O)/C=C/C=N/c1cccs1: 21.0
CSc1nc2ccc(O)cc2[nH]1: 0.0
O=C(Cc1ccncc1)/N=C\S: 19.3
O=C(CS)/N=C/c1ccncc1: 21.2